**Computed reaction enthalpies from bond strengths (gas phase, 298.15 K, bond dissociation enthalpies in kcal/mol, ±0.5 kcal/mol)**

Nc1ccc(Cl)nn1 + Br -> Clc1ccc(Br)nn1 + N; broken C-N in Nc1ccc(Cl)nn1 106.9, Br-H in Br 87.2; formed C-Br in Clc1ccc(Br)nn1 77.7, N-H in N 107.2; ΔH 194.1 - 184.9 = 9.2 kcal/mol

Nc1ccc(F)nn1 + [H][H] -> Fc1cccnn1 + N; broken C-N in Nc1ccc(F)nn1 106.4, H-H in [H][H] 104.1; formed C-H in Fc1cccnn1 110.1, N-H in N 107.2; ΔH 210.5 - 217.3 = -6.8 kcal/mol